Computed geometry (gas phase, Å, at the energy minimum)

**C#C[C@H]1CCO[C@H]2O[C@@H](O[C@H](C)C(=O)N[C@@H]3CC[C@@H](C)C3)N[C@H]21, C17H26N2O4**

49
C#C[C@H]1CCO[C@H]2O[C@@H](O[C@H](C)C(=O)N[C@@H]3CC[C@@H](C)C3)N[C@H]21 C17H26N2O4
H 0.46 -1.00 2.37
O 0.72 0.75 0.36
H -0.08 -3.54 3.98
H 2.47 -0.34 0.17
N -1.78 -0.91 -0.21
C -1.42 -1.14 3.38
C 1.51 3.01 0.15
C 2.36 1.21 -1.41
C -0.83 -2.48 1.50
C 2.65 2.57 -0.77
C -1.58 -0.79 -2.64
H -1.15 -0.40 4.13
C -2.17 -0.54 2.19
H -3.21 -0.31 2.39
H -2.53 0.22 -4.28
H 1.83 3.89 0.71
C -2.00 -1.54 -1.37
H 3.38 5.19 -3.32
H -1.68 0.39 1.89
O 1.15 -0.73 -1.31
C 2.96 3.58 -1.78
H -3.26 0.53 -2.70
H 0.35 2.14 1.76
C -2.81 -0.23 -3.33
C -0.21 -1.80 2.72
H -1.22 -3.46 1.80
H 1.41 -3.20 3.10
H 0.63 3.28 -0.43
H -2.90 -2.17 0.93
C 1.16 1.88 1.09
H -2.03 -1.91 3.86
H 3.29 0.79 -1.79
H 0.72 2.00 -2.38
H -1.13 -0.13 -0.23
C 0.57 -2.74 3.62
C 0.66 -0.00 -2.45
O -2.57 -2.62 -1.48
H 2.03 1.61 1.71
H -1.09 -1.52 -3.28
C 3.18 4.44 -2.59
N 1.38 1.24 -2.50
H 0.85 -0.66 -3.30
O -0.70 0.30 -2.37
H 3.54 2.43 -0.15
H -3.53 -1.03 -3.50
C 1.74 0.19 -0.45
C -2.00 -1.57 1.06
H -0.13 -2.64 0.68
H 0.97 -2.22 4.49

Rotational constants (GHz): 0.357, 0.201, 0.149

**C#C[C@H]1CCO[C@H]2O[C@@H](O[C@@H](C)C(=O)N[C@H]3CC[C@H](C)C3)N[C@@H]21, C17H26N2O4**

49
C#C[C@H]1CCO[C@H]2O[C@@H](O[C@@H](C)C(=O)N[C@H]3CC[C@H](C)C3)N[C@@H]21 C17H26N2O4
H 2.79 0.87 -2.23
O -0.01 -1.86 -0.39
O -0.11 -0.36 -2.15
C -2.89 -0.43 0.93
C -1.06 0.03 2.48
H 0.85 -2.16 -2.22
H -1.07 0.56 -0.62
H -0.61 2.71 -4.11
C -0.51 -0.11 3.89
C 4.21 -1.12 -0.29
C 5.26 -0.63 0.05
O -2.11 3.52 -0.43
C -1.82 1.32 2.23
C 0.65 -1.35 -1.51
N -1.60 1.32 -0.22
H -0.23 -0.02 1.76
N 2.12 0.12 -2.34
C 0.82 -2.89 0.15
H 3.08 -2.40 -1.50
C -0.50 2.66 -1.95
C 2.92 -1.69 -0.68
H -1.31 -0.06 4.62
C 0.80 0.67 -2.56
H -0.12 3.68 -1.88
H -2.08 3.21 -3.26
H -1.64 -1.99 1.84
H -1.20 2.22 2.20
H 0.31 -3.25 1.04
H -3.37 1.72 0.74
H 1.70 -0.00 -0.26
H 0.61 0.87 -3.61
H 2.82 -3.26 0.82
H -2.75 -1.20 2.96
H -2.64 -0.91 -0.02
H 0.21 0.68 4.12
C -1.48 2.54 -0.78
H 2.18 -1.71 1.34
C -1.25 2.50 -3.26
H -0.00 -1.07 4.02
C -2.51 1.07 0.88
H 0.88 -3.71 -0.57
H -2.58 1.45 3.01
C -2.09 -1.03 2.10
O 0.65 1.82 -1.79
H -1.66 1.49 -3.36
H 6.18 -0.20 0.34
C 1.92 -0.65 -1.12
C 2.23 -2.41 0.50
H -3.96 -0.55 1.08

Rotational constants (GHz): 0.313, 0.231, 0.166

**C#C[C@H]1NC(=O)[C@@H]1CC, C7H9NO**

18
C#C[C@H]1NC(=O)[C@@H]1CC C7H9NO
C 0.38 -1.88 0.49
H -2.98 1.29 -0.58
H -0.04 0.04 1.45
H -2.27 -0.80 0.62
H 2.16 -2.05 -0.74
C 1.99 0.83 -0.05
H -1.66 -0.78 -1.02
H -1.29 1.72 -0.83
H -1.95 1.68 0.80
H 0.64 0.12 -1.50
C 2.81 1.64 0.31
C -0.18 -0.45 0.49
N 1.38 -1.54 -0.38
O 0.07 -2.92 1.02
C -1.98 1.18 -0.17
C -1.58 -0.28 -0.05
C 0.99 -0.13 -0.50
H 3.53 2.34 0.64

Rotational constants (GHz): 1.808, 1.508, 0.907

**C#Cc1cncc2c1[C@H](C)[C@@H](P(C)C)[C@H]2B(O)O, C13H17BNO2P**

35
C#Cc1cncc2c1[C@H](C)[C@@H](P(C)C)[C@H]2B(O)O C13H17BNO2P
C 0.66 1.32 0.25
H 2.02 0.68 2.56
H 2.55 -0.39 1.26
H 0.53 -2.32 -4.04
C 0.47 3.16 1.88
C 0.82 -0.61 -1.15
C 0.95 3.55 -0.51
H -0.34 0.35 1.88
C 0.28 3.56 3.00
H -3.32 -1.77 1.63
H -1.40 -3.50 0.00
H 0.42 -1.96 0.55
H -1.66 -2.09 2.18
H -2.97 -3.07 -0.71
O 0.95 -2.09 -3.20
H 0.97 4.62 -0.32
B 0.24 -1.13 -2.53
O -0.90 -0.67 -3.10
H -1.50 -2.91 -1.67
N 1.16 3.16 -1.77
H 0.12 3.92 3.98
P -1.77 -1.07 -0.06
C 0.08 -0.99 0.17
H -1.39 -0.06 -2.54
C 1.13 1.85 -2.03
C 0.45 0.14 1.17
C 1.73 -0.17 1.94
C -2.31 -1.37 1.67
C 0.69 2.67 0.55
H 1.58 -1.04 2.59
H -2.34 -0.44 2.24
C 0.88 0.90 -1.05
H 1.29 1.57 -3.06
C -1.91 -2.80 -0.67
H 1.85 -1.00 -1.07

Rotational constants (GHz): 0.528, 0.331, 0.245

**C#Cc1cncc2c1[C@H](C)[C@@H](P(C)C)[C@@H]2B(O)O, C13H17BNO2P**

35
C#Cc1cncc2c1[C@H](C)[C@@H](P(C)C)[C@@H]2B(O)O C13H17BNO2P
H -3.92 1.13 3.77
H 1.59 0.64 -1.58
C -0.07 3.04 2.18
B 2.56 -0.64 -0.12
C 0.13 -0.87 -3.52
C -2.00 1.58 2.65
H 2.97 0.42 1.46
O 2.91 -1.72 -0.87
H -2.96 -1.23 -1.40
H -1.00 -1.17 2.58
H 0.57 -1.51 1.84
H -2.80 -1.39 -3.14
H 0.25 -1.71 -0.83
H 2.45 2.80 0.15
N 1.06 3.36 1.56
C -3.02 1.33 3.25
C 1.54 2.50 0.65
H -0.37 -0.80 -4.48
H -0.86 -2.40 1.32
C -0.50 -1.43 1.65
C -0.79 1.85 1.95
C -0.27 0.97 1.00
C 1.32 0.22 -0.61
H 1.07 -0.32 -3.60
P -0.95 -0.12 -2.23
C -0.78 -0.37 0.57
O 3.29 -0.35 0.99
C -2.25 -1.42 -2.20
H -1.83 -2.42 -2.08
H -1.85 -0.33 0.39
H 0.35 -1.91 -3.30
H 3.68 -2.18 -0.51
C 0.02 -0.64 -0.73
H -0.45 3.75 2.90
C 0.91 1.30 0.34

Rotational constants (GHz): 0.473, 0.330, 0.253